Electron affinities of radicals (computed, gas phase, 298.15 K, ±2 kJ/mol)

radical: anion; electron affinity (kJ/mol)
CCc1cocc1C[NH]: CCc1cocc1C[NH-]; 101
CCc1cocc1[NH]: CCc1cocc1[NH-]; 116
CN(C)c1cocc1[NH]: CN(C)c1cocc1[NH-]; 117